Calculated positions (Å) and forces (eV/Å, ±0.009), a distorted molecule. Atoms in the order of the SMILES, hydrogens last

# Nc1ccc(-c2cccc(Cl)c2)cc1

Energy above the relaxed shape: 5.995 eV

atom x y z Fx Fy Fz
N1 -4.570 -0.351 -0.045 6.123 -6.196 -1.448
C2 -3.085 -0.332 -0.078 -1.507 4.050 -0.331
C3 -2.299 -1.432 0.165 1.375 -1.781 -0.491
C4 -0.853 -1.299 0.099 -4.972 3.974 -0.101
C5 -0.427 0.096 -0.114 13.064 -16.445 3.291
C6 1.140 0.152 -0.080 -1.272 -0.425 0.992
C7 1.750 0.941 -0.965 3.321 2.405 -0.379
C8 3.310 1.192 -0.867 -12.255 4.167 -7.021
C9 3.846 0.455 -0.102 12.395 -7.019 8.464
C10 3.311 -0.468 0.836 0.416 0.003 0.088
Cl11 4.281 -1.489 1.937 -0.457 1.071 -1.008
C12 1.979 -0.579 0.864 -2.270 -1.458 1.330
C13 -1.099 1.053 -0.280 -4.229 15.133 -3.046
C14 -2.402 0.996 -0.328 -8.253 -2.178 0.866
H15 -4.989 0.439 0.079 -2.858 5.661 1.102
H16 -4.915 -1.139 0.464 -0.269 0.064 0.158
H17 -2.785 -2.451 0.301 0.734 1.399 0.003
H18 -0.353 -2.147 0.410 1.805 -1.094 0.127
H19 1.171 1.568 -1.636 0.138 -0.235 -0.121
H20 3.676 1.648 -1.690 1.561 1.913 -1.855
H21 5.085 0.560 -0.127 -3.032 -0.682 0.390
H22 1.592 -1.285 1.674 -0.006 1.131 -1.431
H23 -0.620 2.126 -0.483 -0.859 -2.363 0.639
H24 -3.121 1.876 -0.368 1.307 -1.094 -0.216